# Conformers (computed, gas phase, atoms numbered as in the SMILES, hydrogens last, ±0.4 kJ/mol)

## C=Cc1ccccc1[C@H](CNC(C)=O)N[C@H]1CC[C@H]2CNC[C@H]2C1

| conformer | shape | relative energy (kJ/mol) |
| --- | --- | --- |
| 1 | C1-C2-C3-C4 34°; C7-C8-C9-C10 72°; C8-C9-C10-N11 56°; C9-C10-N11-C12 74°; C10-N11-C12-C13 -172° | 0.0 |
| 2 | C1-C2-C3-C4 38°; C7-C8-C9-C10 70°; C8-C9-C10-N11 -172°; C9-C10-N11-C12 87°; C10-N11-C12-C13 -168°; N15 on C16 equatorial; C20 on C19 axial; C22 on C23 equatorial | 4.7 |
| 3 | C1-C2-C3-C4 30°; C7-C8-C9-C10 98°; C8-C9-C10-N11 -63°; C9-C10-N11-C12 -101°; C10-N11-C12-C13 -178° | 5.5 |
| 4 | C1-C2-C3-C4 -36°; C7-C8-C9-C10 22°; C8-C9-C10-N11 177°; C9-C10-N11-C12 -146°; C10-N11-C12-C13 -179°; N15 on C16 equatorial; C20 on C19 axial; C22 on C23 equatorial | 6.3 |
| 5 | C1-C2-C3-C4 -46°; C7-C8-C9-C10 -100°; C8-C9-C10-N11 65°; C9-C10-N11-C12 -96°; C10-N11-C12-C13 -13°; N15 on C16 equatorial; C20 on C19 axial; C22 on C23 equatorial | 8.2 |

## C1CC[C@H]2COCCN[C@H]2SC1

| conformer | shape | relative energy (kJ/mol) |
| --- | --- | --- |
| 1 | differs in other angles | 0.0 |
| 2 | differs in other angles | 5.6 |
| 3 | differs in other angles | 14.0 |
| 4 | differs in other angles | 24.4 |
| 5 | differs in other angles | 25.1 |

## C1CC[C@H]2COCCN[C@@H]2SC1

| conformer | shape | relative energy (kJ/mol) |
| --- | --- | --- |
| 1 | differs in other angles | 0.0 |
| 2 | differs in other angles | 4.3 |
| 3 | differs in other angles | 9.9 |
| 4 | differs in other angles | 10.2 |
| 5 | differs in other angles | 10.7 |